Calculated positions (Å), molecules relaxed and distorted. Atoms in the order of the SMILES, hydrogens last

## O=CCC(=O)OCCC(=O)O

Relaxed:
19
positions
O -0.122 -2.730 -0.491
C -0.045 -3.066 0.662
C 0.322 -2.132 1.793
C 0.594 -0.748 1.273
O 1.689 -0.312 1.035
O -0.552 -0.082 1.080
C -0.416 1.206 0.454
C -0.193 1.036 -1.034
C -0.214 2.363 -1.733
O -0.436 3.424 -1.208
O 0.043 2.240 -3.048
H -0.240 -4.108 0.964
H 1.214 -2.518 2.286
H -0.498 -2.131 2.512
H -1.349 1.720 0.656
H 0.404 1.751 0.915
H 0.760 0.547 -1.233
H -0.967 0.402 -1.468
H 0.007 3.133 -3.415

207.6 kcal/mol higher:
19
positions
O -0.061 -2.737 -0.371
C -0.051 -3.006 0.679
C 0.411 -2.123 1.976
C 0.524 -0.751 1.314
O 1.679 -0.258 1.009
O -0.544 -0.031 1.231
C -0.681 1.276 0.430
C -0.234 1.180 -0.921
C -0.212 2.576 -1.792
O -0.366 3.616 -1.126
O 0.017 2.291 -3.174
H -0.246 -4.069 1.041
H 1.210 -2.669 2.284
H -0.427 -2.022 2.434
H -1.270 1.604 0.740
H 0.266 1.619 0.673
H 0.697 0.459 -1.228
H -0.953 0.490 -1.442
H 0.116 3.117 -3.664

## C#CC[C@H](C)CN

54.0 kcal/mol higher:
18
positions
C -0.176 0.396 -2.838
C -0.471 -0.081 -1.722
C -1.081 -0.658 -0.361
C -0.358 0.052 0.808
C -0.755 1.536 0.907
C 1.076 -0.224 0.696
N 1.334 -1.590 0.590
H 0.377 0.706 -3.853
H -0.969 -1.625 -0.510
H -2.239 -0.491 -0.406
H -0.785 -0.510 1.711
H -0.341 1.986 0.020
H -1.829 1.681 1.019
H -0.304 1.965 1.772
H 1.494 0.182 1.802
H 1.525 0.512 -0.147
H 1.310 -1.895 -0.396
H 2.411 -1.621 1.026

Relaxed:
18
positions
C -0.105 0.294 -2.769
C -0.576 -0.108 -1.733
C -1.115 -0.590 -0.461
C -0.432 0.038 0.762
C -0.726 1.528 0.855
C 1.071 -0.207 0.753
N 1.381 -1.632 0.636
H 0.294 0.646 -3.687
H -1.009 -1.675 -0.419
H -2.185 -0.378 -0.427
H -0.844 -0.471 1.637
H -0.353 2.049 -0.027
H -1.798 1.713 0.927
H -0.250 1.963 1.733
H 1.480 0.153 1.697
H 1.519 0.397 -0.046
H 1.306 -1.923 -0.331
H 2.342 -1.799 0.903